Computed isomers (gas phase, 298.15 K):

C4H11NSSi (±0.7 kJ/mol)

isomer	ΔH relative to the lowest isomer listed (kJ/mol)
C/N=C(\C[SiH3])SC	0
C/N=C(/C[SiH3])SC	5

C5H11BrN2O (±1.7 kJ/mol)

isomer	ΔH relative to the lowest isomer listed (kJ/mol)
CC(=O)NC[C@H](N)CBr	0
CN(C)COC(=N)CBr	122
OCN1CCN(Br)CC1	187

C6H12FN (±0.8 kJ/mol)

isomer	ΔH relative to the lowest isomer listed (kJ/mol)
C/N=C(\F)CC(C)C	0
C/N=C(/F)CC(C)C	10